# Calculated electron affinities of radicals (isolated molecules, 298.15 K, machine-learned potential, ±0.02 eV)

| radical | anion | electron affinity (eV) |
| --- | --- | --- |
| CC(C)CC=NC[NH] | CC(C)CC=NC[NH-] | 1.032 |